Bond lengths and angles, calculated (isolated molecules, atoms numbered as in the SMILES, hydrogens last)

CP(C)[C@H]1C[C@H](O)S[C@H](C(=O)Nc2cccc(O)c2)S1

| bond | length (Å) |
| --- | --- |
| C1-P2 | 1.835 |
| P2-C3 | 1.837 |
| P2-C4 | 1.856 |
| C4-C5 | 1.525 |
| C5-C6 | 1.527 |
| C6-O7 | 1.395 |
| C6-S8 | 1.828 |
| S8-C9 | 1.803 |
| C9-C10 | 1.522 |
| C10=O11 | 1.222 |
| C10-N12 | 1.358 |
| N12-C13 | 1.409 |
| C13:C14 | 1.398 |
| C14:C15 | 1.384 |
| C15:C16 | 1.390 |
| C16:C17 | 1.390 |
| C17-O18 | 1.361 |
| C17:C19 | 1.392 |
| C9-S20 | 1.816 |
| S20-C4 | 1.813 |
| C19:C13 | 1.390 |
| C1-H21 | 1.090 |
| C1-H22 | 1.089 |
| C1-H23 | 1.090 |
| C3-H24 | 1.089 |
| C3-H25 | 1.090 |
| C3-H26 | 1.090 |
| C4-H27 | 1.094 |
| C5-H28 | 1.091 |
| C5-H29 | 1.093 |
| C6-H30 | 1.091 |
| O7-H31 | 0.972 |
| C9-H32 | 1.092 |
| N12-H33 | 1.005 |
| C14-H34 | 1.082 |
| C15-H35 | 1.080 |
| C16-H36 | 1.082 |
| O18-H37 | 0.959 |
| C19-H38 | 1.076 |

| angle | value (degrees) |
| --- | --- |
| C1-P2-C3 | 100.1 |
| C1-P2-C4 | 101.1 |
| C3-P2-C4 | 102.2 |
| P2-C4-C5 | 110.3 |
| P2-C4-S20 | 112.4 |
| C5-C4-S20 | 111.4 |
| C4-C5-C6 | 114.7 |
| C5-C6-O7 | 112.2 |
| C5-C6-S8 | 113.5 |
| O7-C6-S8 | 114.0 |
| C6-S8-C9 | 103.7 |
| S8-C9-C10 | 114.4 |
| S8-C9-S20 | 115.4 |
| C10-C9-S20 | 108.2 |

CP(C)[C@H]1C[C@@H](O)S[C@@H](C(=O)Nc2cccc(O)c2)S1

| bond | length (Å) |
| --- | --- |
| C1-P2 | 1.838 |
| P2-C3 | 1.838 |
| P2-C4 | 1.858 |
| C4-C5 | 1.526 |
| C5-C6 | 1.532 |
| C6-O7 | 1.399 |
| C6-S8 | 1.826 |
| S8-C9 | 1.794 |
| C9-C10 | 1.547 |
| C10=O11 | 1.219 |
| C10-N12 | 1.353 |
| N12-C13 | 1.409 |
| C13:C14 | 1.391 |
| C14:C15 | 1.393 |
| C15:C16 | 1.386 |
| C16:C17 | 1.391 |
| C17-O18 | 1.363 |
| C17:C19 | 1.387 |
| C9-S20 | 1.820 |
| S20-C4 | 1.824 |
| C19:C13 | 1.397 |
| C1-H21 | 1.089 |
| C1-H22 | 1.090 |
| C1-H23 | 1.091 |
| C3-H24 | 1.089 |
| C3-H25 | 1.091 |
| C3-H26 | 1.090 |
| C4-H27 | 1.095 |
| C5-H28 | 1.092 |
| C5-H29 | 1.091 |
| C6-H30 | 1.090 |
| O7-H31 | 0.968 |
| C9-H32 | 1.092 |
| N12-H33 | 1.010 |
| C14-H34 | 1.076 |
| C15-H35 | 1.081 |
| C16-H36 | 1.080 |
| O18-H37 | 0.959 |
| C19-H38 | 1.084 |

| angle | value (degrees) |
| --- | --- |
| C1-P2-C3 | 98.3 |
| C1-P2-C4 | 98.6 |
| C3-P2-C4 | 99.4 |
| P2-C4-C5 | 110.6 |
| P2-C4-S20 | 106.7 |
| C5-C4-S20 | 112.2 |
| C4-C5-C6 | 114.9 |
| C5-C6-O7 | 111.3 |
| C5-C6-S8 | 112.6 |
| O7-C6-S8 | 112.8 |
| C6-S8-C9 | 99.2 |
| S8-C9-C10 | 112.8 |
| S8-C9-S20 | 111.6 |
| C10-C9-S20 | 115.1 |

COC(=O)[C@H]1C[C@]2(/C=N/OP(C)C)CNC[C@@H](OC)[C@H]2N1

| bond | length (Å) |
| --- | --- |
| C1-O2 | 1.434 |
| O2-C3 | 1.337 |
| C3=O4 | 1.206 |
| C3-C5 | 1.510 |
| C5-C6 | 1.568 |
| C6-C7 | 1.535 |
| C7-C8 | 1.506 |
| C8=N9 | 1.272 |
| N9-O10 | 1.423 |
| O10-P11 | 1.659 |
| P11-C12 | 1.829 |
| P11-C13 | 1.828 |
| C7-C14 | 1.527 |
| C14-N15 | 1.462 |
| N15-C16 | 1.458 |
| C16-C17 | 1.540 |
| C17-O18 | 1.416 |
| O18-C19 | 1.411 |
| C17-C20 | 1.507 |
| C20-N21 | 1.454 |
| N21-C5 | 1.468 |
| C20-C7 | 1.541 |
| C1-H22 | 1.083 |
| C1-H23 | 1.086 |
| C1-H24 | 1.087 |
| C5-H25 | 1.090 |
| C6-H26 | 1.091 |
| C6-H27 | 1.088 |
| C8-H28 | 1.087 |
| C12-H29 | 1.089 |
| C12-H30 | 1.091 |
| C12-H31 | 1.089 |
| C13-H32 | 1.089 |
| C13-H33 | 1.089 |
| C13-H34 | 1.091 |
| C14-H35 | 1.094 |
| C14-H36 | 1.088 |
| N15-H37 | 1.013 |
| C16-H38 | 1.094 |
| C16-H39 | 1.089 |
| C17-H40 | 1.097 |
| C19-H41 | 1.093 |
| C19-H42 | 1.086 |
| C19-H43 | 1.094 |
| C20-H44 | 1.098 |
| N21-H45 | 1.015 |

| angle | value (degrees) |
| --- | --- |
| C1-O2-C3 | 114.5 |
| O2-C3-O4 | 123.8 |
| O2-C3-C5 | 111.1 |
| O4-C3-C5 | 125.1 |
| C3-C5-C6 | 111.8 |
| C3-C5-N21 | 110.6 |
| C6-C5-N21 | 107.6 |
| C5-C6-C7 | 103.3 |
| C6-C7-C8 | 107.9 |
| C6-C7-C14 | 118.6 |
| C6-C7-C20 | 98.5 |
| C8-C7-C14 | 111.5 |
| C8-C7-C20 | 112.4 |
| C14-C7-C20 | 107.3 |